Tautomeric equilibria, computed (gas phase, 298.15 K, machine-learned potential, ±0.03 eV)

tautomer A: tautomer B, ΔH (A to B) (eV), ΔG (A to B) (eV), B at equilibrium (%)
- CS(=O)(=O)C1CCC(O)=C(F)C1: CS(=O)(=O)C1CCC(=O)C(F)C1, -0.282, -0.282, >99
- CS(=O)(=O)C1CC=C(O)C(F)C1: CS(=O)(=O)C1CCC(=O)C(F)C1, -0.298, -0.297, >99
- N=C1C=CC(=C2C=CNC(C=C(O)O)=N2)C=C1: Nc1ccc(-c2ccnc(CC(=O)O)n2)cc1, -1.620, -1.628, >99
- N=C1C=CC(=C2C=CN=C(CC(=O)O)N2)C=C1: Nc1ccc(-c2ccnc(CC(=O)O)n2)cc1, -1.285, -1.260, >99
- N=C1C=CC(=C2C=CNC(CC(=O)O)=N2)C=C1: Nc1ccc(-c2ccnc(CC(=O)O)n2)cc1, -1.299, -1.274, >99
- N=C1C=CC(=C2C=CNC(=CC(=O)O)N2)C=C1: Nc1ccc(-c2ccnc(CC(=O)O)n2)cc1, -1.235, -1.233, >99
- COc1ncc(C(=O)O)[nH]1: COc1nc(C(=O)O)c[nH]1, 0.066, 0.073, 5
- COC1=NC(=C(O)O)C=N1: COc1nc(C(=O)O)c[nH]1, -0.972, -0.979, >99
- COC1=NC(C(=O)O)C=N1: COc1nc(C(=O)O)c[nH]1, -0.690, -0.691, >99
- NC(O)=C1CCC(Cc2ccccc2)CC1: NC(=O)C1CCC(Cc2ccccc2)CC1, -1.052, -1.089, >99
- N=C(O)C1CCC(Cc2ccccc2)CC1: NC(=O)C1CCC(Cc2ccccc2)CC1, -0.478, -0.526, >99